Calculated bonds broken and formed (isolated molecules, 298.15 K, bond dissociation enthalpies in kJ/mol, from a machine-learned potential, ±2 kJ/mol)

CC(=O)COC(=O)NCOC(C)=O + O -> CC(=O)OCNO + CC(=O)COC=O
Broken: N-C in CC(=O)COC(=O)NCOC(C)=O 442, O-H in O 496
Formed: N-O in CC(=O)OCNO 274, C-H in CC(=O)COC=O 420
ΔH = 938 - 694 = 244 kJ/mol